Torsional profiles, computed (gas phase, the rest relaxed at each angle, atoms numbered as in the SMILES, hydrogens last, ±0.4 kJ/mol):

C=C[C@@H]1CC(=O)N1

| C1-C2-C3-C4 angle (degrees) | relative energy (kJ/mol) |
| --- | --- |
| 0 | 10.9 |
| 30 | 13.6 |
| 60 | 8.5 |
| 90 | 1.7 |
| 120 | 4.0 |
| 150 | 14.0 |
| 180 | 11.6 |
| 210 | 2.0 |
| 240 | 0.5 |
| 270 | 7.6 |
| 300 | 11.8 |
| 330 | 8.2 |

C=CC[SiH2][SiH3]

| C1-C2-C3-Si4 angle (degrees) | relative energy (kJ/mol) |
| --- | --- |
| 0 | 6.9 |
| 30 | 7.2 |
| 60 | 6.9 |
| 90 | 0.9 |
| 120 | 1.0 |
| 150 | 8.2 |
| 180 | 14.8 |
| 210 | 8.2 |
| 240 | 1.0 |
| 270 | 0.9 |
| 300 | 6.9 |
| 330 | 7.2 |

O=CC(=O)Cl

| O1-C2-C3-O4 angle (degrees) | relative energy (kJ/mol) |
| --- | --- |
| 0 | 5.7 |
| 30 | 7.0 |
| 60 | 10.5 |
| 90 | 13.6 |
| 120 | 9.6 |
| 150 | 2.8 |
| 180 | 0.0 |
| 210 | 2.8 |
| 240 | 9.6 |
| 270 | 13.6 |
| 300 | 10.5 |
| 330 | 7.0 |